# Computed proton affinities (gas phase, 298.15 K, ±0.6 kcal/mol)

## C=CN1CCC(C(=O)O)C1

ion formed	atom	proton affinity (kcal/mol)
C=C[NH+]1CCC(C(=O)O)C1	N	225.7

## C=CC=C(C(=O)CC(C)=O)c1ccccc1

ion formed	atom	proton affinity (kcal/mol)
C=CC=C(C(=[OH+])CC(C)=O)c1ccccc1	O	220.0